Computed enthalpies of isomers of C15H18O2 (isolated molecules, 298.15 K, from a machine-learned potential, ±1.1 kJ/mol):

isomer: ΔH relative to the lowest isomer listed (kJ/mol)
- C=C[C@H](C[C@H](C=C)OC(C)=O)c1ccccc1: 1.2
- C=C[C@@H](C[C@H](C=C)c1ccccc1)OC(C)=O: 0.0